Enthalpies of isomers (computed, gas phase, 298.15 K)

C14H17FN6O (±0.04 eV)

isomer,ΔH relative to the lowest isomer listed (eV)
C=CN(c1cnc(F)[nH]1)c1cc(NC(C)=O)cc(NC)c1N,0.000
CCO[C@@H](Nc1c(F)cccc1/N=N/c1cn[nH]n1)C1CC1,3.100

C7H9NO4 (±0.01 eV)

isomer,ΔH relative to the lowest isomer listed (eV)
CC(=O)/C=N\OC(=O)C[C@@H]1CO1,0.204
CC(=O)/C=N/OC(=O)C[C@@H]1CO1,0.000

C7H9NO4 (±0.01 eV)

isomer,ΔH relative to the lowest isomer listed (eV)
CC(=O)N/C=C/C(=O)CC(=O)O,0.228
CC(=O)N/C=C\C(=O)CC(=O)O,0.000

C5H4F3NO2 (±0.009 eV)

isomer,ΔH relative to the lowest isomer listed (eV)
O=C(O)/C=C/C=N\C(F)(F)F,0.117
O=C(O)/C=C/C=N/C(F)(F)F,0.000
O=C(O)/C=C\C=N/C(F)(F)F,0.205
O=C(O)/C=C\C=N\C(F)(F)F,0.013

C13H16ClN (±0.011 eV)

isomer,ΔH relative to the lowest isomer listed (eV)
C/N=C(\Cc1ccc(Cl)cc1)C1CCC1,0.000
C/N=C(/Cc1ccc(Cl)cc1)C1CCC1,0.008

C11H12O3 (±0.01 eV)

isomer,ΔH relative to the lowest isomer listed (eV)
C#CC[C@@H](O)[C@@H](O)Oc1ccccc1,0.007
C#CC[C@@H](O)[C@H](O)Oc1ccccc1,0.000

C15H12FNO (±0.03 eV)

isomer,ΔH relative to the lowest isomer listed (eV)
C=Cc1cc(O)cc(/C=N/c2cccc(F)c2)c1,0.420
Nc1ccc(F)c(/C=C/c2ccccc2)c1C=O,0.000

C7H8F3NO3 (±0.01 eV)

isomer,ΔH relative to the lowest isomer listed (eV)
CC(=O)C/C=N/C(=O)COC(F)(F)F,0.008
CC(=O)C/C=N\C(=O)COC(F)(F)F,0.000